Computed reaction enthalpies from bond strengths (isolated molecules, 298.15 K, bond dissociation enthalpies in kJ/mol, machine-learned potential, ±2 kJ/mol)

C=C(C)N1C(=O)CC(=O)NC1=O + S (hydrogen sulfide) → O=C1CC(=O)N(S)C(=O)N1 + C=CC (propene)
Broken: N-C in C=C(C)N1C(=O)CC(=O)NC1=O 469.1, S-H in S (hydrogen sulfide) 380.5
Formed: N-S in O=C1CC(=O)N(S)C(=O)N1 326.6, C-H in C=CC (propene) 450.4
ΔH = 849.6 - 777.0 = 72.6 kJ/mol